# Effects of one substituent, calculated (gas phase, 298.15 K, machine-learned potential, ±0.6 kcal/mol)

## Bond dissociation enthalpy

substituent: molecule; product; bond dissociation enthalpy (kcal/mol)
ethynyl: C#Cc1cc(-c2ccc(OC)cc2)[nH]n1; C#Cc1[c]c(-c2ccc(OC)cc2)[nH]n1 + [H]; 121.2
methoxy: COc1ccc(-c2cc(OC)n[nH]2)cc1; COc1ccc(-c2[c]c(OC)n[nH]2)cc1 + [H]; 121.5
amino: COc1ccc(-c2cc(N)n[nH]2)cc1; COc1ccc(-c2[c]c(N)n[nH]2)cc1 + [H]; 120.4
H: COc1ccc(-c2ccn[nH]2)cc1; COc1ccc(-c2[c]cn[nH]2)cc1 + [H]; 120.3
trifluoromethyl: COc1ccc(-c2cc(C(F)(F)F)n[nH]2)cc1; COc1ccc(-c2[c]c(C(F)(F)F)n[nH]2)cc1 + [H]; 121.7
nitro: COc1ccc(-c2cc([N+](=O)[O-])n[nH]2)cc1; COc1ccc(-c2[c]c([N+](=O)[O-])n[nH]2)cc1 + [H]; 122.8

ethyl: CCC(NC(=O)c1ccccc1)C(F)(F)F; CC[C](NC(=O)c1ccccc1)C(F)(F)F + [H]; 95.1
isopropyl: CC(C)C(NC(=O)c1ccccc1)C(F)(F)F; CC(C)[C](NC(=O)c1ccccc1)C(F)(F)F + [H]; 96.6
fluoro: O=C(NC(F)C(F)(F)F)c1ccccc1; O=C(N[C](F)C(F)(F)F)c1ccccc1 + [H]; 104.2
methylthio: CSC(NC(=O)c1ccccc1)C(F)(F)F; CS[C](NC(=O)c1ccccc1)C(F)(F)F + [H]; 93.8
mercapto: O=C(NC(S)C(F)(F)F)c1ccccc1; O=C(N[C](S)C(F)(F)F)c1ccccc1 + [H]; 91.6
amino: NC(NC(=O)c1ccccc1)C(F)(F)F; N[C](NC(=O)c1ccccc1)C(F)(F)F + [H]; 91.0
nitro: O=C(NC([N+](=O)[O-])C(F)(F)F)c1ccccc1; O=C(N[C]([N+](=O)[O-])C(F)(F)F)c1ccccc1 + [H]; 96.6
formyl: O=CC(NC(=O)c1ccccc1)C(F)(F)F; O=C[C](NC(=O)c1ccccc1)C(F)(F)F + [H]; 86.1

## Proton affinity

substituent: molecule; product; proton affinity (kcal/mol)
4-(trifluoromethyl)phenyl: OB(O)COCc1ccc(C(F)(F)F)cc1; OB(O)C[OH+]Cc1ccc(C(F)(F)F)cc1; 198.7
phenoxy: OB(O)COCOc1ccccc1; OB(O)C[OH+]COc1ccccc1; 197.2
methoxy: COCOCB(O)O; COC[OH+]CB(O)O; 198.5
isopropenyl: C=C(C)COCB(O)O; C=C(C)C[OH+]CB(O)O; 201.9
phenyl: OB(O)COCc1ccccc1; OB(O)C[OH+]Cc1ccccc1; 203.9
H: COCB(O)O; C[OH+]CB(O)O; 197.2